**Enthalpies of isomers of C5H6O2S (calculated, gas phase, 298.15 K, ±1.5 kJ/mol)**

| isomer | ΔH relative to the lowest isomer listed (kJ/mol) |
| --- | --- |
| CC(=O)C(=C=O)CS | 0 |
| O[C@@H](S)c1ccco1 | 18 |
| CSCC(=C=O)C=O | 36 |
| O=C(O)C=C=CCS | 41 |
| CSC=C=CC(=O)O | 42 |
| O=C(O)CC=C=CS | 46 |
| O=C(O)CC#CCS | 54 |
| CSC(=C=O)CC=O | 61 |
| CSCC#CC(=O)O | 73 |
| C#CCC(=O)[C@@H](O)S | 126 |
| C[S@@](=O)/C=C/C=C=O | 140 |
| C#C[C@@H](O)C(=O)CS | 141 |